Electron affinities of radicals (computed, gas phase, 298.15 K, machine-learned potential, ±0.5 kcal/mol):

| radical | anion | electron affinity (kcal/mol) |
| --- | --- | --- |
| C=CCSC=CC[NH] | C=CCSC=CC[NH-] | 25.0 |
| [CH2]C(=O)NCSSCC(=O)O | [CH2-]C(=O)NCSSCC(=O)O | 64.3 |
| CC(=O)[N]CSSCC(=O)O | CC(=O)[N-]CSSCC(=O)O | 90.6 |
| CC(=O)NCSS[CH]C(=O)O | CC(=O)NCSS[CH-]C(=O)O | 68.3 |
| CC(=O)NCSSCC([O])=O | CC(=O)NCSSCC(=O)[O-] | 102.9 |
| O=C([N]CF)OCCc1ccccc1 | O=C([N-]CF)OCCc1ccccc1 | 74.4 |
| CC(C)(C)[CH]S(=O)(=O)NCCc1ccccc1 | CC(C)(C)[CH-]S(=O)(=O)NCCc1ccccc1 | 45.8 |
| CC(C)(C)CS(=O)(=O)[N]CCc1ccccc1 | CC(C)(C)CS(=O)(=O)[N-]CCc1ccccc1 | 70.5 |
| [CH2]C(=O)OC1CC(C(C)(C)C)CO1 | [CH2-]C(=O)OC1CC(C(C)(C)C)CO1 | 45.1 |
| [C]#CCNC(F)C(=O)O | [C-]#CCNC(F)C(=O)O | 78.9 |
| C#CCN[C](F)C(=O)O | C#CCN[C-](F)C(=O)O | 35.5 |